## Bonds broken and formed, calculated (isolated molecules, 298.15 K, bond dissociation enthalpies in kJ/mol, from a machine-learned potential, ±2 kJ/mol)

NC(=O)Nc1cccs1 + Cl → NCl + O=CNc1cccs1
Broken: N-C in NC(=O)Nc1cccs1 411.0, Cl-H in Cl 431.1
Formed: N-Cl in NCl 256.4, C-H in O=CNc1cccs1 399.0
ΔH = 842.1 - 655.4 = 186.7 kJ/mol